Distorted molecules, computed positions (nm) and forces (kJ/mol/nm, ±9). Atoms in the order of the SMILES, hydrogens last

FC(F)(F)c1ccc(-c2ccc(CCl)s2)cc1:

Energy above the relaxed shape: 35.8 kJ/mol

Positions:
F1 0.0676 -0.2006 0.4854
C2 0.1236 -0.0868 0.4413
F3 0.2558 -0.1008 0.4565
F4 0.0839 0.0106 0.5237
C5 0.0866 -0.0589 0.2987
C6 -0.0157 0.0300 0.2685
C7 -0.0514 0.0516 0.1361
C8 0.0149 -0.0145 0.0325
C9 -0.0215 0.0079 -0.1076
C10 -0.0029 -0.0762 -0.2144
C11 -0.0498 -0.0217 -0.3365
C12 -0.1032 0.1033 -0.3219
C13 -0.1612 0.1892 -0.4279
Cl14 -0.3411 0.1877 -0.4257
S15 -0.0967 0.1545 -0.1581
C16 0.1182 -0.1033 0.0647
C17 0.1534 -0.1258 0.1967
H18 -0.0674 0.0819 0.3479
H19 -0.1323 0.1196 0.1133
H20 0.0410 -0.1744 -0.2051
H21 -0.0449 -0.0726 -0.4317
H22 -0.1348 0.1575 -0.5140
H23 -0.1323 0.2932 -0.4171
H24 0.1727 -0.1530 -0.0142
H25 0.2339 -0.1938 0.2205

Forces:
F1 11 22 -8
C2 -10 -7 18
F3 -5 -4 -4
F4 -1 -10 -10
C5 -2 2 26
C6 -14 13 20
C7 7 -9 -15
C8 -8 1 7
C9 -5 5 6
C10 15 -5 6
C11 5 -8 -41
C12 -21 56 117
C13 -1602 2049 5469
Cl14 -42 -1 12
S15 12 -7 4
C16 8 5 -1
C17 26 -22 -16
H18 0 -2 -10
H19 -7 7 -2
H20 -7 -1 -5
H21 -2 -8 7
H22 1667 -2098 -5664
H23 -19 21 85
H24 -4 2 -1
H25 -3 -1 0

C#CC/C=C\OP(=O)(O)O:

Energy above the relaxed shape: 21.2 kJ/mol

Positions:
C1 -0.0565 -0.0812 -0.2527
C2 -0.0494 0.0262 -0.1942
C3 -0.0286 0.1560 -0.1321
C4 0.0902 0.1628 -0.0405
C5 0.0923 0.0996 0.0752
O6 -0.0182 0.0268 0.1183
P7 0.0023 -0.1219 0.1629
O8 0.1056 -0.1435 0.2697
O9 0.0297 -0.2004 0.0328
O10 -0.1455 -0.1589 0.2070
H11 -0.0704 -0.1769 -0.3008
H12 -0.1202 0.1784 -0.0752
H13 -0.0204 0.2313 -0.2097
H14 0.1771 0.2180 -0.0732
H15 0.1786 0.1012 0.1459
H16 -0.0105 -0.1558 -0.0457
H17 -0.1563 -0.1627 0.3050

Forces:
C1 -143 798 648
C2 268 -1731 -1093
C3 -717 326 352
C4 -72 -36 -476
C5 1015 -183 1241
O6 34 1169 -558
P7 1709 -1096 3622
O8 -1832 441 -1960
O9 -465 135 -1301
O10 5 -37 796
H11 101 555 224
H12 266 74 -108
H13 3 66 -127
H14 -13 -1 175
H15 -874 -100 -640
H16 382 -452 429
H17 335 71 -1223